Calculated reaction energies (gas phase, 298.15 K, from a machine-learned potential, ±0.6 kcal/mol)

reaction: ΔH (kcal/mol)
CCC(O)CC(C)=O + water, O → CCC(O)CC(C)(O)O: -4.2
CCC(O)CC(C)=O + chlorine, ClCl → CCC(O)C(Cl)C(C)=O + hydrogen chloride, Cl: -27.0
CCC(O)CC(C)=O + methane, C → CC(=O)CCO + propane, CCC: 7.0
CCC(O)CC(C)=O → CC=CCC(C)=O + water, O: 13.1
CCC(O)CC(C)=O + hydrogen cyanide, C#N → CCC(O)CC(C)(O)C#N: -10.9
CCC(O)CC(C)=O → CCC(=O)CC(C)=O + hydrogen, [H][H]: 16.5
CCC(O)CC(C)=O + hydrogen, [H][H] → CCC(O)CC(C)O: -12.5
CCC(O)CC(C)=O → CCC=CC(C)=O + water, O: 11.4
COCC(=O)CC(N)O → COCC(=O)CC(N)=O + hydrogen, [H][H]: 3.3
COCC(=O)CC(N)O + water, O → COCC(O)(O)CC(N)O: -7.2
COCC(=O)CC(N)O + chlorine, ClCl → NC(O)CC(=O)COCCl + hydrogen chloride, Cl: -29.7
COCC(=O)CC(N)O + methylamine, CN → CN=C(COC)CC(N)O + water, O: -0.6
COCC(=O)CC(N)O + hydrogen cyanide, C#N → COCC(O)(C#N)CC(N)O: -13.4
COCC(=O)CC(N)O + hydroxylamine, NO → COCC(CC(N)O)=NO + water, O: -9.9
COCC(=O)CC(N)O + chlorine, ClCl → COCC(=O)C(Cl)C(N)O + hydrogen chloride, Cl: -26.2
COCC(=O)CC(N)O + methane, C → CCC(N)O + COCC=O: 12.5